## Conformers (calculated, gas phase, atoms numbered as in the SMILES, hydrogens last, ±0.4 kJ/mol)

### NC(=O)n1nnnc1OC(F)(F)F

| conformer | shape | ΔE (kJ/mol) |
| --- | --- | --- |
| 1 | H14-N1-C2-O3 -179°; N1-C2-N4-N5 -1°; N7-C8-O9-C10 0°; C8-O9-C10-F11 -180° | 0.00 |
| 2 | H14-N1-C2-O3 1°; N1-C2-N4-N5 -179°; N7-C8-O9-C10 1°; C8-O9-C10-F11 180° | 19.78 |

### N[C@H](B(O)O)[C@H]1CCCc2c[nH]cc2O[C@H]1[N+](=O)[O-]

| conformer | shape | ΔE (kJ/mol) |
| --- | --- | --- |
| 1 | H20-N1-C2-B3 -149°; N1-C2-B3-O4 21°; C2-B3-O4-H23 177°; C2-B3-O5-H24 5°; N1-C2-C6-C7 73°; hydrogen bond N1-H···O4 2.22 Å | 0.00 |
| 2 | H20-N1-C2-B3 -164°; N1-C2-B3-O4 23°; C2-B3-O4-H23 -7°; C2-B3-O5-H24 -179°; N1-C2-C6-C7 -65°; hydrogen bond O4-H···N1 2.20 Å | 3.15 |
| 3 | H20-N1-C2-B3 176°; N1-C2-B3-O4 -16°; C2-B3-O4-H23 -2°; C2-B3-O5-H24 6°; N1-C2-C6-C7 68°; hydrogen bond O4-H···N1 2.16 Å; hydrogen bond O5-H···O19 2.09 Å | 5.39 |
| 4 | H20-N1-C2-B3 -19°; N1-C2-B3-O4 -158°; C2-B3-O4-H23 -176°; C2-B3-O5-H24 -179°; N1-C2-C6-C7 -50°; hydrogen bond N1-H···O5 2.26 Å | 28.07 |
| 5 | H20-N1-C2-B3 69°; N1-C2-B3-O4 113°; C2-B3-O4-H23 -177°; C2-B3-O5-H24 175°; N1-C2-C6-C7 -179° | 30.23 |

### N[C@H](B(O)O)c1cc(Cl)nc(C=O)c1C(F)F

| conformer | shape | ΔE (kJ/mol) |
| --- | --- | --- |
| 1 | H18-N1-C2-B3 -29°; N1-C2-B3-O4 178°; C2-B3-O4-H21 -4°; C2-B3-O5-H22 179°; N1-C2-C6-C7 41° | 0.00 |
| 2 | H18-N1-C2-B3 -45°; N1-C2-B3-O4 -88°; C2-B3-O4-H21 -3°; C2-B3-O5-H22 12°; N1-C2-C6-C7 24° | 20.35 |
| 3 | H18-N1-C2-B3 -42°; N1-C2-B3-O4 -169°; C2-B3-O4-H21 -179°; C2-B3-O5-H22 179°; N1-C2-C6-C7 -123° | 38.67 |

### N[C@H](B(O)O)c1ccoc1Cl

| conformer | shape | ΔE (kJ/mol) |
| --- | --- | --- |
| 1 | H12-N1-C2-B3 -77°; N1-C2-B3-O4 -18°; C2-B3-O4-H15 2°; C2-B3-O5-H16 177°; N1-C2-C6-C7 52°; hydrogen bond O4-H···N1 2.17 Å | 0.00 |
| 2 | H12-N1-C2-B3 -168°; N1-C2-B3-O4 -162°; C2-B3-O4-H15 7°; C2-B3-O5-H16 -3°; N1-C2-C6-C7 -109°; hydrogen bond O5-H···N1 2.19 Å | 5.57 |
| 3 | H12-N1-C2-B3 -83°; N1-C2-B3-O4 -4°; C2-B3-O4-H15 -7°; C2-B3-O5-H16 4°; N1-C2-C6-C7 -95°; hydrogen bond O4-H···N1 2.15 Å | 15.30 |
| 4 | H12-N1-C2-B3 169°; N1-C2-B3-O4 -40°; C2-B3-O4-H15 -180°; C2-B3-O5-H16 176°; N1-C2-C6-C7 62° | 22.83 |
| 5 | H12-N1-C2-B3 165°; N1-C2-B3-O4 -9°; C2-B3-O4-H15 -179°; C2-B3-O5-H16 179°; N1-C2-C6-C7 -102° | 27.61 |

### N[C@H](B(O)O/C=N\O)C1CCC1

| conformer | shape | ΔE (kJ/mol) |
| --- | --- | --- |
| 1 | H13-N1-C2-B3 -161°; N1-C2-B3-O4 15°; C2-B3-O4-H16 0°; C2-B3-O5-C6 -178°; B3-O5-C6-N7 -178°; hydrogen bond O4-H···N1 2.14 Å | 0.00 |
| 2 | H13-N1-C2-B3 86°; N1-C2-B3-O4 12°; C2-B3-O4-H16 0°; C2-B3-O5-C6 -180°; B3-O5-C6-N7 -177°; hydrogen bond O4-H···N1 2.06 Å | 1.01 |
| 3 | H13-N1-C2-B3 47°; N1-C2-B3-O4 -31°; C2-B3-O4-H16 -160°; C2-B3-O5-C6 -176°; B3-O5-C6-N7 -51°; hydrogen bond O4-H···O8 1.94 Å | 6.68 |
| 4 | H13-N1-C2-B3 -156°; N1-C2-B3-O4 -148°; C2-B3-O4-H16 5°; C2-B3-O5-C6 178°; B3-O5-C6-N7 178° | 9.90 |
| 5 | H13-N1-C2-B3 176°; N1-C2-B3-O4 120°; C2-B3-O4-H16 -3°; C2-B3-O5-C6 177°; B3-O5-C6-N7 174° | 12.95 |

### N[C@H](Br)N1C[C@H]2C[C@H](CCO)[C@@H]([N+](=O)[O-])[C@H]2C1

| conformer | shape | ΔE (kJ/mol) |
| --- | --- | --- |
| 1 | H18-N1-C2-Br3 69°; N1-C2-N4-C5 -180°; C7-C8-C9-C10 66°; C8-C9-C10-O11 179°; C9-C10-O11-H31 -178° | 0.00 |
| 2 | H18-N1-C2-Br3 65°; N1-C2-N4-C5 49°; C7-C8-C9-C10 57°; C8-C9-C10-O11 55°; C9-C10-O11-H31 173° | 1.71 |
| 3 | H18-N1-C2-Br3 -60°; N1-C2-N4-C5 -176°; C7-C8-C9-C10 -41°; C8-C9-C10-O11 -59°; C9-C10-O11-H31 -172° | 9.39 |
| 4 | H18-N1-C2-Br3 -59°; N1-C2-N4-C5 -176°; C7-C8-C9-C10 -83°; C8-C9-C10-O11 57°; C9-C10-O11-H31 175° | 10.99 |
| 5 | H18-N1-C2-Br3 155°; N1-C2-N4-C5 -171°; C7-C8-C9-C10 77°; C8-C9-C10-O11 -65°; C9-C10-O11-H31 -176° | 13.23 |